## Conformers, computed (isolated molecules, atoms numbered as in the SMILES, hydrogens last, machine-learned potential, ±0.004 eV)

### CC(C)[N@]1C[C@@H]1c1ccco1

conformer: shape | energy above the lowest (eV)
- 1: C1-C2-N4-C5 -84°; C5-C6-C7-C8 175° | 0.000
- 2: C1-C2-N4-C5 -121°; C5-C6-C7-C8 35° | 0.217
- 3: C1-C2-N4-C5 33°; C5-C6-C7-C8 33° | 0.223

### C=C(/C=C/c1ccc(C(F)(F)F)cc1)C(=O)O

- 1: C1-C2-C3-C4 179°; C3-C4-C5-C6 -13°; C7-C8-C9-F10 17°; C1-C2-C15-O16 -179°; C2-C15-O17-H26 180° | 0.000
- 2: C1-C2-C3-C4 -26°; C3-C4-C5-C6 -12°; C7-C8-C9-F10 -104°; C1-C2-C15-O16 -174°; C2-C15-O17-H26 -179° | 0.023
- 3: C1-C2-C3-C4 -33°; C3-C4-C5-C6 170°; C7-C8-C9-F10 163°; C1-C2-C15-O16 5°; C2-C15-O17-H26 180° | 0.052
- 4: C1-C2-C3-C4 -174°; C3-C4-C5-C6 -162°; C7-C8-C9-F10 -73°; C1-C2-C15-O16 16°; C2-C15-O17-H26 178° | 0.070
- 5: C1-C2-C3-C4 -162°; C3-C4-C5-C6 -165°; C7-C8-C9-F10 21°; C1-C2-C15-O16 36°; C2-C15-O17-H26 0° | 0.225

### C=C(/C=C\c1ccc(C(F)(F)F)cc1)C(=O)O

- 1: C1-C2-C3-C4 40°; C3-C4-C5-C6 -134°; C7-C8-C9-F10 -85°; C1-C2-C15-O16 175°; C2-C15-O17-H26 180° | 0.000
- 2: C1-C2-C3-C4 -146°; C3-C4-C5-C6 -144°; C7-C8-C9-F10 -28°; C1-C2-C15-O16 31°; C2-C15-O17-H26 180° | 0.012
- 3: C1-C2-C3-C4 -44°; C3-C4-C5-C6 138°; C7-C8-C9-F10 26°; C1-C2-C15-O16 7°; C2-C15-O17-H26 180° | 0.019
- 4: C1-C2-C3-C4 -44°; C3-C4-C5-C6 -46°; C7-C8-C9-F10 16°; C1-C2-C15-O16 8°; C2-C15-O17-H26 180° | 0.021
- 5: C1-C2-C3-C4 142°; C3-C4-C5-C6 -32°; C7-C8-C9-F10 17°; C1-C2-C15-O16 -27°; C2-C15-O17-H26 5° | 0.142

### O=C=C/C=C\c1ccc([N+](=O)[O-])cc1

- 1: C2-C3-C4-C5 177°; C4-C5-C6-C7 -40°; C8-C9-N10-O11 179° | 0.000
- 2: C2-C3-C4-C5 -19°; C4-C5-C6-C7 -45°; C8-C9-N10-O11 -179° | 0.077

### CC(=O)CC(N)=C=O

- 1: C1-C2-C4-C5 172°; C2-C4-C5-N6 -61°; C4-C5-N6-H14 86° | 0.000
- 2: C1-C2-C4-C5 41°; C2-C4-C5-N6 58°; C4-C5-N6-H14 94° | 0.055
- 3: C1-C2-C4-C5 -105°; C2-C4-C5-N6 -73°; C4-C5-N6-H14 62° | 0.102

### O=C(CS)NO

- 1: O1-C2-C3-S4 180°; C2-C3-S4-H9 -72°; O1-C2-N5-O6 10°; C2-N5-O6-H11 -5°; hydrogen bond O6-H···O1 1.96 Å | 0.000
- 2: O1-C2-C3-S4 79°; C2-C3-S4-H9 -56°; O1-C2-N5-O6 -12°; C2-N5-O6-H11 5°; hydrogen bond O6-H···O1 1.96 Å | 0.046
- 3: O1-C2-C3-S4 -93°; C2-C3-S4-H9 58°; O1-C2-N5-O6 13°; C2-N5-O6-H11 -5°; hydrogen bond O6-H···O1 1.96 Å | 0.049
- 4: O1-C2-C3-S4 60°; C2-C3-S4-H9 -51°; O1-C2-N5-O6 10°; C2-N5-O6-H11 -5°; hydrogen bond O6-H···O1 1.96 Å | 0.070
- 5: O1-C2-C3-S4 -116°; C2-C3-S4-H9 60°; O1-C2-N5-O6 -160°; C2-N5-O6-H11 -101° | 0.098